Computed conformers (isolated molecules, atoms numbered as in the SMILES, hydrogens last, machine-learned potential, ±0.004 eV)

**[N-]=[N+]=NC(=O)C1CCCC1**

conformer: shape, relative energy (eV)
1: N2-N3-C4-O5 -1°; N3-C4-C6-C7 -75°, 0.000
2: N2-N3-C4-O5 1°; N3-C4-C6-C7 79°, 0.002
3: N2-N3-C4-O5 0°; N3-C4-C6-C7 -169°, 0.006
4: N2-N3-C4-O5 1°; N3-C4-C6-C7 -21°, 0.070

**[N-]=[N+]=NC(=O)[C@H]1CCC[C@H]1C(=O)O**

1: N2-N3-C4-O5 -3°; N3-C4-C6-C7 -164°; C9-C10-C11-O12 101°; C10-C11-O13-H22 179°, 0.000
2: N2-N3-C4-O5 0°; N3-C4-C6-C7 82°; C9-C10-C11-O12 -21°; C10-C11-O13-H22 179°, 0.004
3: N2-N3-C4-O5 -1°; N3-C4-C6-C7 95°; C9-C10-C11-O12 142°; C10-C11-O13-H22 -178°, 0.005
4: N2-N3-C4-O5 2°; N3-C4-C6-C7 33°; C9-C10-C11-O12 92°; C10-C11-O13-H22 178°, 0.010
5: N2-N3-C4-O5 -2°; N3-C4-C6-C7 -164°; C9-C10-C11-O12 -86°; C10-C11-O13-H22 -178°, 0.062

**[N-]=[N+]=NC1CCCC1**

1: N2-N3-C4-C5 -172°, 0.000
2: N2-N3-C4-C5 -65°, 0.013
3: N2-N3-C4-C5 -94°, 0.030
4: N2-N3-C4-C5 -64°, 0.040